**Tautomeric equilibria, calculated (isolated molecules, 298.15 K, ±0.014 to 0.03 eV)**

tautomer A: tautomer B; ΔH (A to B) (eV); ΔG (A to B) (eV)
- C=C(O)Oc1ccc2cccc(S)c2c1: CC(=O)Oc1ccc2cccc(S)c2c1; -1.067; -1.095
- C=C(O)Oc1ccc2nc(C3CC3)[nH]c2c1: CC(=O)Oc1ccc2nc(C3CC3)[nH]c2c1; -1.043; -1.068
- C=C(O)Oc1ccc2[nH]c(C3CC3)nc2c1: CC(=O)Oc1ccc2nc(C3CC3)[nH]c2c1; -1.044; -1.065
- CC(=O)Oc1ccc2[nH]c(C3CC3)nc2c1: CC(=O)Oc1ccc2nc(C3CC3)[nH]c2c1; 0.001; 0.002
- CC(C)CNC(O)=C(N)N(C)C: CC(C)CNC(=O)C(N)N(C)C; -1.166; -1.164
- CC(C)CN=C(O)C(N)N(C)C: CC(C)CNC(=O)C(N)N(C)C; -0.672; -0.682
- CC(C)CNC(O)C(=N)N(C)C: CC(C)CNC(=O)C(N)N(C)C; -0.693; -0.696
- C=C(C)C=C(O)OCCC: C=C(C)CC(=O)OCCC; -0.954; -0.962
- C=NC(O)=COC(F)(F)F: C=NC(=O)COC(F)(F)F; -0.418; -0.429
- C=NOC(O)=CO: C=NOC(=O)CO; -0.957; -0.946
- C=NOC(O)C=O: C=NOC(=O)CO; -0.539; -0.537
- C=NOC(O)=CC=O: C=NOC(=O)CC=O; -0.123; -0.173
- C=NOC(=O)C=CO: C=NOC(=O)CC=O; 0.149; 0.108
- CCNC(O)C(=N)C(F)(F)F: CCNC(=O)C(N)C(F)(F)F; -1.129; -1.139
- CCNC(O)=C(N)C(F)(F)F: CCNC(=O)C(N)C(F)(F)F; -0.773; -0.784
- CCN=C(O)C(N)C(F)(F)F: CCNC(=O)C(N)C(F)(F)F; -0.610; -0.619